Calculated isomers (gas phase, 298.15 K, machine-learned potential, ±1 kJ/mol)

**C11H12N2O**

isomer	enthalpy above the lowest of these (kJ/mol)
CC(=O)C/C=C\C=N/c1ccncc1	17.9
CC(=O)C/C=C/C=N\c1ccncc1	8.3
CC(=O)C/C=C\C=N\c1ccncc1	7.4
CC(=O)C/C=C/C=N/c1ccncc1	0.0

**C10H13NO**

isomer	enthalpy above the lowest of these (kJ/mol)
C=C[C@H](O/C=C/CC#N)C1CC1	2.9
C=C[C@H](O/C=C\CC#N)C1CC1	0.0